Tautomeric equilibria, computed (gas phase, 298.15 K, machine-learned potential, ±2 kJ/mol)

tautomer A: tautomer B | ΔH (A to B) (kJ/mol) | ΔG (A to B) (kJ/mol) | B at equilibrium (%)
Cc1cccc(C(O)=NCc2ccccc2)c1: Cc1cccc(C(=O)NCc2ccccc2)c1 | -57.5 | -58.1 | >99
FC(F)(F)OC(S)=CBr: FC(F)(F)OC(=S)CBr | -33.2 | -31.7 | >99
C#CC1C=C(O)N(S(C)(=O)=O)CC1: C#CC1CCN(S(C)(=O)=O)C(=O)C1 | -66.2 | -66.6 | >99